Calculated enthalpies of isomers of C12H19N3O2 (gas phase, 298.15 K, ±3 kJ/mol)

isomer: relative enthalpy (kJ/mol)
CN(c1c[nH]cc1C(N)=O)[C@@H]1CCCCCO1: 0.0
COc1ccc([C@@H](N)C(=O)NCN(C)C)cc1: 15.9
OC[C@@H](CNc1cccnn1)[C@@H]1CCCOC1: 134.7